# Tautomers, calculated (isolated molecules, 298.15 K, ±1.7 kJ/mol)

| tautomer A | tautomer B | ΔH (A to B) (kJ/mol) | ΔG (A to B) (kJ/mol) |
| --- | --- | --- | --- |
| O=C1NC(=O)C(CF)N1 | O=C1N=C(O)C(CF)N1 | 68.4 | 68.6 |
| O=C1NC(=O)C(CF)N1 | O=C1NC(O)=NC1CF | 63.8 | 66.0 |
| O=C1NC(=O)C(CF)N1 | O=c1[nH]c(O)c(CF)[nH]1 | 92.8 | 90.7 |
| O=C1NC(=O)C(CF)N1 | OC1=NC(CF)C(O)=N1 | 115.5 | 118.9 |
| O=C1NC(=O)C(Cc2ccccc2)N1 | O=C1N=C(O)NC1Cc1ccccc1 | 73.8 | 77.9 |
| O=C1NC(=O)C(Cc2ccccc2)N1 | O=c1[nH]c(O)c(Cc2ccccc2)[nH]1 | 90.5 | 88.6 |
| O=C1NC(=O)C(Cc2ccccc2)N1 | Oc1nc(Cc2ccccc2)c(O)[nH]1 | 124.4 | 125.6 |
| O=C1NC(=O)C(Cc2ccccc2)N1 | Oc1nc(O)c(Cc2ccccc2)[nH]1 | 113.8 | 114.4 |
| O=C1NC(=O)C(Cl)N1 | O=C1N=C(O)NC1Cl | 75.2 | 76.0 |
| O=C1NC(=O)C(Cl)N1 | Oc1nc(O)c(Cl)[nH]1 | 119.7 | 118.4 |
| O=C1NC(=O)C(Cl)N1 | O=C1N=C(O)C(Cl)N1 | 64.2 | 64.8 |
| O=C1NC(=O)C(Cl)N1 | OC1=NC(Cl)C(O)=N1 | 118.7 | 120.3 |